Calculated tautomeric equilibria (isolated molecules, 298.15 K, from a machine-learned potential, ±0.5 kcal/mol):

| tautomer A | tautomer B | ΔH (A to B) (kcal/mol) | ΔG (A to B) (kcal/mol) | B at equilibrium (%) |
| --- | --- | --- | --- | --- |
| OC=CC1CC1c1ccc(F)cc1 | O=CCC1CC1c1ccc(F)cc1 | -8.1 | -8.1 | >99 |
| C#CCC1CC1NC(C)=O | C#CCC1CC1N=C(C)O | 10.9 | 11.9 | <1 |
| C#CCC1CC1NC(C)=O | C#CCC1CC1NC(=C)O | 23.1 | 24.1 | <1 |